Acidities, computed (isolated molecules, 298.15 K, from a machine-learned potential, ±0.5 kcal/mol)

c1n[nH]c2c1CNCS2

| ion formed | atom | deprotonation enthalpy (kcal/mol) |
| --- | --- | --- |
| c1n[n-]c2c1CNCS2 | N | 347.8 |

c1n[nH]c2c1CSCN2

| ion formed | atom | deprotonation enthalpy (kcal/mol) |
| --- | --- | --- |
| c1n[n-]c2c1CSCN2 | N | 348.7 |
| c1n[nH]c2c1CSC[N-]2 | N | 349.6 |

c1n[nH]c2c1OCC2

| ion formed | atom | deprotonation enthalpy (kcal/mol) |
| --- | --- | --- |
| c1n[n-]c2c1OCC2 | N | 351.8 |

c1n[nH]cc1OC1CCCC2CNCNC21

| ion formed | atom | deprotonation enthalpy (kcal/mol) |
| --- | --- | --- |
| c1n[n-]cc1OC1CCCC2CNCNC21 | N | 353.2 |
| c1n[nH]cc1OC1CCCC2CNC[N-]C21 | N | 375.3 |
| c1n[nH]cc1OC1CCCC2C[N-]CNC21 | N | 379.6 |

c1nc(CCC2CCCC3CCNCC3C2)ns1

| ion formed | atom | deprotonation enthalpy (kcal/mol) |
| --- | --- | --- |
| c1nc(CCC2CCCC3CC[N-]CC3C2)ns1 | N | 387.8 |

c1nc(CCC2CCCNCC2)c[nH]1

| ion formed | atom | deprotonation enthalpy (kcal/mol) |
| --- | --- | --- |
| c1nc(CCC2CCCNCC2)c[n-]1 | N | 346.3 |
| c1nc(CCC2CCC[N-]CC2)c[nH]1 | N | 386.8 |

c1nc(CSc2nnn[nH]2)ns1

| ion formed | atom | deprotonation enthalpy (kcal/mol) |
| --- | --- | --- |
| c1nc(CSc2nnn[n-]2)ns1 | N | 328.1 |

c1nc2c([nH]1)C1CCCCC1CC2

| ion formed | atom | deprotonation enthalpy (kcal/mol) |
| --- | --- | --- |
| c1nc2c([n-]1)C1CCCCC1CC2 | N | 348.4 |

c1nc2c([nH]1)CCN2

| ion formed | atom | deprotonation enthalpy (kcal/mol) |
| --- | --- | --- |
| c1nc2c([n-]1)CCN2 | N | 349.1 |
| c1nc2c([nH]1)CC[N-]2 | N | 372.4 |